Ladder of single atoms of O and P, P8O9, computed:

Start (Å):
O -0.05 0.01 -0.09
P -0.09 1.67 0.03
O -0.04 3.36 0.03
P -0.00 5.04 0.16
O 0.09 6.77 0.05
P 0.14 8.50 -0.18
O -0.04 10.07 -0.05
P 3.51 -0.09 0.16
O 3.52 1.63 0.05
P 3.52 3.28 0.02
O 3.42 5.05 0.00
P 3.55 6.80 0.13
O 3.49 8.46 0.06
P 3.59 10.09 0.01
O 1.71 1.96 -0.07
P 1.70 5.34 -0.01
O 1.78 8.59 0.08

Relaxed: P6O5 and P2O4
Energy released: 598 kcal/mol, ±2%

Pair of linked rings of single atoms of Mg and O, Mg12O12:

Start (Å):
O 3.85 -0.05 0.00
Mg 3.17 1.87 -0.09
O 1.88 3.05 -0.00
Mg 0.02 3.71 -0.01
O -1.92 3.45 -0.03
Mg -3.28 1.90 0.01
O -3.72 -0.10 0.02
Mg -3.10 -1.91 0.04
O -1.94 -3.44 0.07
Mg 0.05 -3.75 0.04
O 1.88 -3.10 -0.00
Mg 3.22 -1.77 0.05
O 7.71 -0.02 -0.05
Mg 6.99 -0.05 1.82
O 5.64 0.05 3.17
Mg 3.93 0.06 3.80
O 1.98 -0.05 3.32
Mg 0.67 0.04 1.86
O 0.23 -0.02 -0.06
Mg 0.63 0.03 -1.85
O 1.86 -0.03 -3.29
Mg 3.92 -0.17 -3.65
O 5.71 0.08 -3.16
Mg 7.07 -0.11 -1.87

Relaxed: Mg12O12
Energy released: 13.5 eV, ±2%

Snake of single atoms of Ca and F, Ca6F6:

Start (Å):
F (0.02, 0.07, 0.03); Ca (1.12, 1.92, -0.02); F (2.86, 2.80, 0.15); Ca (4.55, 1.56, 0.02); F (5.70, -0.42, 0.08); Ca (6.96, -2.08, 0.02); F (8.76, -2.86, 0.03); Ca (10.23, -1.22, -0.06); F (11.34, 0.52, 0.03); Ca (12.83, 2.44, 0.00); F (14.60, 2.73, 0.10); Ca (15.94, 0.98, 0.07)

Relaxed: Ca6F6
Energy released: 84 kcal/mol, ±2%

Heated to 2200 K, 1.5 ps at each temperature: Ca5F5 and CaF

Table of single atoms of C, C22:

Start (Å):
C (-3.10, -2.15, 0.02); C (-1.65, -2.19, -0.01); C (-0.18, -2.21, 0.04); C (1.44, -2.25, 0.02); C (2.93, -2.29, 0.10); C (3.29, -0.93, -0.07); C (3.20, 0.58, -0.01); C (3.18, 2.25, -0.03); C (1.69, 2.18, -0.00); C (0.10, 2.12, -0.02); C (-1.50, 2.09, -0.01); C (-3.11, 2.15, -0.09); C (-3.37, 0.87, -0.02); C (-3.23, -0.72, 0.06); C (-3.27, -2.10, -1.62); C (-3.30, -2.13, -3.24); C (-3.24, 2.22, -1.70); C (-3.19, 2.13, -3.23); C (3.21, -2.14, -1.53); C (3.27, -2.21, -3.19); C (3.34, 2.17, -1.66); C (3.17, 2.26, -3.30)

Relaxed: C22
Energy released: 35.9 eV, ±2%

Table of single atoms of Cl, Na and O, Na7Cl7O8:

Start (Å):
O -4.59 -3.05 -0.00
Na -2.37 -3.02 -0.04
Cl -0.25 -3.04 0.05
O 1.91 -3.15 0.08
Na 4.05 -3.03 -0.05
Cl 4.60 -1.37 0.12
O 4.65 0.92 0.08
Na 4.63 3.09 0.01
Cl 2.44 3.00 0.03
O 0.28 3.00 0.04
Na -1.99 3.02 0.00
Cl -4.30 2.99 0.05
O -4.55 1.35 -0.08
Na -4.55 -0.91 0.02
Cl -4.59 -3.02 -2.35
O -4.60 -3.12 -4.62
Na -4.50 3.07 -2.21
Cl -4.60 3.07 -4.60
O 4.60 -3.02 -2.18
Na 4.53 -2.98 -4.58
Cl 4.61 3.10 -2.30
O 4.61 3.05 -4.47

Relaxed: Na7Cl7O8
Energy released: 521 kcal/mol, ±2%

Relaxed positions (Å):
O -2.70 -1.54 0.38
Na -0.80 -2.89 0.32
Cl 1.98 -2.10 1.02
O 1.09 -1.97 -0.42
Na 2.94 -2.22 -1.76
Cl 3.96 1.03 -1.00
O 3.03 0.07 -2.02
Na 1.24 0.32 -0.65
Cl -0.42 2.01 1.19
O -0.66 1.50 -0.41
Na -1.61 3.46 -1.05
Cl -4.69 3.06 0.53
O -3.71 2.46 -0.72
Na -2.73 0.62 0.10
Cl -3.63 -2.80 0.63
O -2.71 -4.04 0.65
Na -4.60 3.93 -2.14
Cl -2.50 5.06 -2.85
O 3.63 -3.13 -3.61
Na 4.29 -2.58 -5.54
Cl 3.95 -0.01 -4.13
O 4.67 -0.29 -5.52

Heated to 2200 K, 1.5 ps at each temperature: Na6Cl6O6 and NaClO2

Tree of single atoms of Si, Si12:

Start (Å):
Si -0.02 0.13 0.02
Si -0.09 1.94 -0.04
Si -0.01 3.89 0.07
Si -0.03 5.86 0.11
Si 0.09 7.73 -0.02
Si 0.02 9.64 -0.02
Si -4.24 4.19 -0.02
Si -2.04 3.48 -0.12
Si 2.01 3.46 -0.08
Si 4.10 4.10 0.06
Si -2.72 7.43 0.01
Si 2.67 7.56 0.02

Relaxed: Si12
Energy released: 1945 kJ/mol, ±2%